# Deprotonation enthalpies (computed, gas phase, 298.15 K, ±2 kJ/mol)

## FC(F)Oc1nn[nH]n1

ion formed	atom	deprotonation enthalpy (kJ/mol)
FC(F)Oc1nn[n-]n1	N	1343

## FC(F)Sc1nncc2c1CCCN2

ion formed	atom	deprotonation enthalpy (kJ/mol)
FC(F)Sc1nncc2c1CCC[N-]2	N	1430

## FC(F)c1cc(C=Cc2nnn[nH]2)ccn1

ion formed	atom	deprotonation enthalpy (kJ/mol)
FC(F)c1cc(C=Cc2nnn[n-]2)ccn1	N	1332

## FC(F)c1cc[nH]c1

ion formed	atom	deprotonation enthalpy (kJ/mol)
FC(F)c1cc[n-]c1	N	1452